**Tautomeric equilibria (calculated, gas phase, 298.15 K, ±0.4 kcal/mol)**

tautomer A: tautomer B, ΔH (A to B) (kcal/mol), ΔG (A to B) (kcal/mol), B at equilibrium (%)
- CC(O)=CNCS: CC(=O)CNCS, -9.3, -8.8, >99
- C=C(O)CNCS: CC(=O)CNCS, -10.3, -11.0, >99
- CC(O)=NCNC=CO: CC(=O)NCNCC=O, -20.2, -20.5, >99
- CC(O)=NCNCC=O: CC(=O)NCNCC=O, -14.8, -14.8, >99
- C=C(O)NCNC=CO: CC(=O)NCNCC=O, -31.4, -32.0, >99
- CC(=O)NCNC=CO: CC(=O)NCNCC=O, -7.2, -7.1, >99
- CC(O)=NCNCCN: CC(=O)NCNCCN, -11.5, -12.6, >99
- C=C(O)NCNCCN: CC(=O)NCNCCN, -24.6, -25.9, >99
- CC(O)=NCNCCO: CC(=O)NCNCCO, -12.3, -11.7, >99
- C=C(O)NCNCCO: CC(=O)NCNCCO, -24.4, -24.2, >99
- CC(O)=NCNCCl: CC(=O)NCNCCl, -14.3, -14.9, >99
- C=C(O)NCNCCl: CC(=O)NCNCCl, -26.9, -27.2, >99
- CC(O)=NCNCO: CC(=O)NCNCO, -13.9, -14.3, >99
- C=C(O)NCNCO: CC(=O)NCNCO, -27.3, -27.5, >99
- C=C(O)OCNCBr: CC(=O)OCNCBr, -28.7, -28.7, >99
- C=C(O)OCNCC#N: CC(=O)OCNCC#N, -27.4, -27.2, >99
- C=C(O)OCNCC=O: CC(=O)OCNCC=O, -26.5, -27.4, >99
- CC(=O)OCNC=CO: CC(=O)OCNCC=O, -7.1, -7.1, >99
- C=C(O)OCNC=CO: CC(=O)OCNCC=O, -32.3, -32.5, >99
- C=C(O)OCNCCl: CC(=O)OCNCCl, -29.3, -29.0, >99
- C=C(O)OCNCN: CC(=O)OCNCN, -28.5, -29.0, >99
- CC(C)CNC=C(O)O: CC(C)CNCC(=O)O, -21.5, -21.1, >99